Calculated isomers (gas phase, 298.15 K)

C11H13ClN2O3S (±0.3 kcal/mol):

isomer: relative enthalpy (kcal/mol)
- CC(=O)[C@@]1(NC(=O)Nc2ccco2)CSC[C@@H]1Cl: 0.0
- CC(=O)[C@@]1(NC(=O)Nc2ccco2)CSC[C@H]1Cl: 0.2

C11H17N (±0.2 kcal/mol):

- C=C[C@@H](N/C=C\C#CC)C(C)C: 0.0
- C=C[C@@H](N/C=C/C#CC)C(C)C: 3.3

C9H8BrClF2 (±0.6 kcal/mol):

- FC(F)C[C@@H](Br)c1ccc(Cl)cc1: 0.0
- FC(F)[C@@H](Br)Cc1ccc(Cl)cc1: 1.5

C2H7B2NO4 (±0.4 kcal/mol):

- N=C(CB(O)O)B(O)O: 0.0
- OB(O)[C@@H]1N[C@H]1B(O)O: 17.7

C13H14N2O2 (±0.3 kcal/mol):

- C=CC[C@@H]1C(=O)NC(=O)[C@H]1c1ccc(N)cc1: 0.0
- C=CC[C@@H]1C(=O)NC(=O)[C@@H]1c1ccc(N)cc1: 1.7

C14H16FN5O3S (±0.3 kcal/mol):

- C#CO[C@@H](CN)Cc1snc(OC[C@H](O)c2nnncc2F)c1C: 0.0
- C#CO[C@@H](CN)Cc1snc(OC[C@@H](O)c2nnncc2F)c1C: 1.8